## Computed electron affinities of radicals (gas phase, 298.15 K, ±0.03 eV)

radical: anion, electron affinity (eV)
[CH2]C(=O)OCC(=O)c1ccc([N+](=O)[O-])cc1: [CH2-]C(=O)OCC(=O)c1ccc([N+](=O)[O-])cc1, 2.574
CC(=O)O[CH]C(=O)c1ccc([N+](=O)[O-])cc1: CC(=O)O[CH-]C(=O)c1ccc([N+](=O)[O-])cc1, 2.725
[CH2]C(=O)OCC=COS(C)(=O)=O: [CH2-]C(=O)OCC=COS(C)(=O)=O, 2.346
[CH2]S(=O)(=O)OC=CCOC(C)=O: [CH2-]S(=O)(=O)OC=CCOC(C)=O, 2.755